Heats of reaction (calculated, isolated molecules, 298.15 K, from a machine-learned potential, ±2 kJ/mol):

{"reaction": "CC1CC(=O)N1 + CCl (chloromethane) = O=C1CC(CCl)N1 + C (methane)", "heat_of_reaction_kj_per_mol": -17}
{"reaction": "O=C1CC(Cl)(CCl)N1 + Cl (hydrogen chloride) = O=C1CC(CCl)N1 + ClCl (chlorine)", "heat_of_reaction_kj_per_mol": 128}
{"reaction": "O=C1CC(C(F)Cl)N1 + Cl (hydrogen chloride) = O=C1CC(CF)N1 + ClCl (chlorine)", "heat_of_reaction_kj_per_mol": 129}
{"reaction": "O=C1CC(Cl)(CF)N1 + Cl (hydrogen chloride) = O=C1CC(CF)N1 + ClCl (chlorine)", "heat_of_reaction_kj_per_mol": 130}